**Computed conformers (isolated molecules, atoms numbered as in the SMILES, hydrogens last, machine-learned potential, ±0.1 kcal/mol)**

**N#C[C@@](N)(Br)CB(O)O**

conformer: shape, energy above the lowest (kcal/mol)
- 1: C2-C3-N4-H10 58°; C2-C3-C6-B7 64°; C3-C6-B7-O8 131°; C6-B7-O8-H14 177°; C6-B7-O9-H15 4°, 0.00
- 2: C2-C3-N4-H10 51°; C2-C3-C6-B7 179°; C3-C6-B7-O8 33°; C6-B7-O8-H14 9°; C6-B7-O9-H15 -177°, 0.14
- 3: C2-C3-N4-H10 59°; C2-C3-C6-B7 -56°; C3-C6-B7-O8 43°; C6-B7-O8-H14 -3°; C6-B7-O9-H15 -177°, 0.19
- 4: C2-C3-N4-H10 55°; C2-C3-C6-B7 -48°; C3-C6-B7-O8 151°; C6-B7-O8-H14 178°; C6-B7-O9-H15 -3°, 0.70

**OC[P@@H]Cc1ccc(F)cc1**

- 1: H12-O1-C2-P3 -61°; O1-C2-P3-C4 -46°; C2-P3-C4-C5 -71°; P3-C4-C5-C6 -81°, 0.00
- 2: H12-O1-C2-P3 60°; O1-C2-P3-C4 71°; C2-P3-C4-C5 50°; P3-C4-C5-C6 84°, 0.59
- 3: H12-O1-C2-P3 -60°; O1-C2-P3-C4 -49°; C2-P3-C4-C5 159°; P3-C4-C5-C6 -102°, 1.26
- 4: H12-O1-C2-P3 178°; O1-C2-P3-C4 -50°; C2-P3-C4-C5 162°; P3-C4-C5-C6 85°, 1.56

**COCC[P@@H]C1CC1**

- 1: C1-O2-C3-C4 -179°; O2-C3-C4-P5 61°; C3-C4-P5-C6 -179°; C4-P5-C6-C7 -160°, 0.00
- 2: C1-O2-C3-C4 -178°; O2-C3-C4-P5 -57°; C3-C4-P5-C6 -40°; C4-P5-C6-C7 -157°, 0.06
- 3: C1-O2-C3-C4 180°; O2-C3-C4-P5 178°; C3-C4-P5-C6 77°; C4-P5-C6-C7 -168°, 0.07
- 4: C1-O2-C3-C4 -179°; O2-C3-C4-P5 65°; C3-C4-P5-C6 -72°; C4-P5-C6-C7 -164°, 0.47
- 5: C1-O2-C3-C4 -76°; O2-C3-C4-P5 -176°; C3-C4-P5-C6 -55°; C4-P5-C6-C7 -155°, 0.87

**CCS(=O)(=O)[C@@]1(C=O)CCC[C@@H]1OC**

- 1: C1-C2-S3-O4 -65°; C2-S3-C6-C7 -66°; S3-C6-C7-O8 114°; C11-C12-O13-C14 84°, 0.00
- 2: C1-C2-S3-O4 64°; C2-S3-C6-C7 -67°; S3-C6-C7-O8 118°; C11-C12-O13-C14 145°, 0.64
- 3: C1-C2-S3-O4 -44°; C2-S3-C6-C7 -72°; S3-C6-C7-O8 124°; C11-C12-O13-C14 84°, 0.71
- 4: C1-C2-S3-O4 -63°; C2-S3-C6-C7 -56°; S3-C6-C7-O8 124°; C11-C12-O13-C14 76°, 1.22
- 5: C1-C2-S3-O4 -179°; C2-S3-C6-C7 -54°; S3-C6-C7-O8 114°; C11-C12-O13-C14 85°, 1.23

**N#C[C@@H]1C=CCC[C@H]1[SiH3]**

- 1: differs in other angles, 0.00
- 2: differs in other angles, 0.28

**Brc1ccc([C@@H]2CO2)s1**

- 1: C4-C5-C6-C7 59°, 0.00
- 2: C4-C5-C6-C7 -71°, 1.35